## Isomers (computed, gas phase, 298.15 K)

### C16H17NO (±0.3 kcal/mol)

isomer: enthalpy above the lowest of these (kcal/mol)
COc1ccc([C@@H]2N[C@H]2c2ccc(C)cc2)cc1: 0.0
COc1ccc([C@@H]2N[C@@H]2c2ccc(C)cc2)cc1: 2.5

### C6H12F2N2 (±0.2 kcal/mol)

CN(/C=C/CN)CC(F)F: 0.0
CN(/C=C\CN)CC(F)F: 4.3

### C9H18O3S (±0.6 kcal/mol)

CC(C)(C)[C@@H]1C[C@H](S(C)(=O)=O)CO1: 0.5
CC(C)(C)[C@@H]1CO[C@H](S(C)(=O)=O)C1: 2.2
CC(C)[C@@H]1CCC[C@@H](S(C)(=O)=O)O1: 0.0

### C8H13NO (±0.2 kcal/mol)

C=C(C)CN(C)/C=C\C=O: 6.3
C=C(C)CN(C)/C=C/C=O: 0.0

### C12H21N4P (±0.3 kcal/mol)

C=C[C@@H]1C[C@@H](P(C)C)N(CCc2nnc[nH]2)C1: 0.3
C=C[C@@H]1C[C@H](P(C)C)N(CCc2nnc[nH]2)C1: 0.0

### C15H20N6O3 (±0.3 kcal/mol)

C[C@@H](c1cnncn1)[C@@]1([C@@H](O)c2cncnn2)CCCCOCO1: 0.0
C[C@@H](c1cnncn1)[C@@]1([C@H](O)c2cncnn2)CCCCOCO1: 0.2
C[C@@H](c1cnncn1)[C@]1([C@@H](O)c2cncnn2)CCCCOCO1: 1.1
C[C@@H](c1cnncn1)[C@]1([C@H](O)c2cncnn2)CCCCOCO1: 2.3

### C9H12ClNOS (±0.6 kcal/mol)

C[S@@](=O)CC[C@H](Cl)c1ccncc1: 26.4
CN(Cc1cccs1)C(=O)CCCl: 9.0
CO/C(Cc1cccs1)=N/CCCl: 25.9
CC(=O)NCC[C@@H](Cl)c1cccs1: 0.0
C[S@@](=O)[C@@H](Cl)Cc1ccc(N)cc1: 20.9
C[S@@](=O)[C@H](N)Cc1ccc(Cl)cc1: 22.9
CSC[C@@](N)(O)c1ccc(Cl)cc1: 4.4

### C6H11FO2S2 (±0.5 kcal/mol)

CS(=O)(=O)[C@@H]1CSC[C@H](F)C1: 0.0
CS(=O)(=O)[C@@H]1CCS[C@@H](F)C1: 0.6